**Bond dissociation enthalpies, computed (gas phase, 298.15 K, machine-learned potential, ±1.9 kJ/mol)**

CSC(=O)CN:

bond	radicals formed	bond dissociation enthalpy (kJ/mol)
C-S	methyl radical ([CH3]) + NCC(=O)[S]	319
C-S	C[S] + NC[C]=O	311
C-C	CS[C]=O + [CH2]N	318
C-N	[CH2]C(=O)SC + amino radical ([NH2])	339
C-H	[CH2]SC(=O)CN + hydrogen atom ([H])	400
C-H	CSC(=O)[CH]N + hydrogen atom ([H])	328
N-H	CSC(=O)C[NH] + hydrogen atom ([H])	421

CSC(=O)COC(C)=O:

bond	radicals formed	bond dissociation enthalpy (kJ/mol)
C-S	methyl radical ([CH3]) + CC(=O)OCC(=O)[S]	327
C-S	C[S] + CC(=O)OC[C]=O	315
C-C	CS[C]=O + [CH2]OC(C)=O	336
C-O	[CH2]C(=O)SC + CC([O])=O	341
C-O	CSC(=O)C[O] + acetyl radical (C[C]=O)	417
C-C	CSC(=O)CO[C]=O + methyl radical ([CH3])	401
C-H	[CH2]SC(=O)COC(C)=O + hydrogen atom ([H])	402
C-H	CSC(=O)[CH]OC(C)=O + hydrogen atom ([H])	383
C-H	[CH2]C(=O)OCC(=O)SC + hydrogen atom ([H])	415

CSC(=O)CS(C)=O:

bond	radicals formed	bond dissociation enthalpy (kJ/mol)
C-S	methyl radical ([CH3]) + CS(=O)CC(=O)[S]	320
C-S	C[S] + CS(=O)C[C]=O	316
C-C	CS[C]=O + [CH2]S(C)=O	339
C-S	[CH2]C(=O)SC + C[S]=O	197
C-S	CSC(=O)C[S]=O + methyl radical ([CH3])	233
C-H	[CH2]SC(=O)CS(C)=O + hydrogen atom ([H])	401
C-H	CSC(=O)[CH]S(C)=O + hydrogen atom ([H])	392
C-H	[CH2]S(=O)CC(=O)SC + hydrogen atom ([H])	426